Computed conformers (isolated molecules, atoms numbered as in the SMILES, hydrogens last, ±0.4 kJ/mol)

**CO[C@@H](C(N)=O)[C@@](Cl)(C(C)C)[C@@H](S)COCNc1cnn[nH]1**

conformer	shape	energy above the lowest (kJ/mol)
1	C1-O2-C3-C4 107°; O2-C3-C4-N5 12°; C3-C4-N5-H27 -11°; O2-C3-C7-Cl8 59°; C3-C7-C9-C10 -54°	0.00
2	C1-O2-C3-C4 74°; O2-C3-C4-N5 40°; C3-C4-N5-H27 -177°; O2-C3-C7-Cl8 57°; C3-C7-C9-C10 84°; hydrogen bond N22-H···O15 2.25 Å	3.49
3	C1-O2-C3-C4 77°; O2-C3-C4-N5 32°; C3-C4-N5-H27 0°; O2-C3-C7-Cl8 -44°; C3-C7-C9-C10 -57°; hydrogen bond N22-H···O15 2.29 Å	4.61
4	C1-O2-C3-C4 72°; O2-C3-C4-N5 33°; C3-C4-N5-H27 12°; O2-C3-C7-Cl8 -60°; C3-C7-C9-C10 180°; hydrogen bond N22-H···O6 1.88 Å	5.05
5	C1-O2-C3-C4 85°; O2-C3-C4-N5 13°; C3-C4-N5-H27 -178°; O2-C3-C7-Cl8 164°; C3-C7-C9-C10 61°; hydrogen bond N22-H···O15 2.21 Å	11.00

**CO[C@@H](C(N)=O)[C@](Cl)(C(C)C)[C@H](S)COCNc1cnn[nH]1**

conformer	shape	energy above the lowest (kJ/mol)
1	C1-O2-C3-C4 75°; O2-C3-C4-N5 -160°; C3-C4-N5-H27 -177°; O2-C3-C7-Cl8 166°; C3-C7-C9-C10 42°; hydrogen bond N22-H···O6 1.90 Å	0.00
2	C1-O2-C3-C4 70°; O2-C3-C4-N5 -150°; C3-C4-N5-H27 -175°; O2-C3-C7-Cl8 171°; C3-C7-C9-C10 173°; hydrogen bond N17-H···O6 1.91 Å	4.53
3	C1-O2-C3-C4 109°; O2-C3-C4-N5 1°; C3-C4-N5-H27 -179°; O2-C3-C7-Cl8 59°; C3-C7-C9-C10 -66°	25.84
4	C1-O2-C3-C4 66°; O2-C3-C4-N5 40°; C3-C4-N5-H27 11°; O2-C3-C7-Cl8 -62°; C3-C7-C9-C10 74°	33.11
5	C1-O2-C3-C4 114°; O2-C3-C4-N5 3°; C3-C4-N5-H27 -176°; O2-C3-C7-Cl8 51°; C3-C7-C9-C10 -79°	39.38